Calculated positions (Å), relaxed molecules. Atoms in no particular order

atom,x (Å),y (Å),z (Å)
C1,1.456,0.798,3.910
H2,0.272,0.468,-2.252
C3,-0.047,0.262,-0.195
H4,2.657,1.403,1.620
H5,-0.025,0.166,2.579
H6,-1.019,-2.463,-2.221
C7,0.957,0.608,2.680
C8,-1.719,-0.431,-1.939
H9,-2.256,0.317,-2.527
C10,-1.521,-1.683,-2.793
H11,2.434,1.239,4.051
H12,-0.906,-1.462,-3.666
C13,1.675,0.969,1.473
H14,-2.475,-2.073,-3.144
H15,0.900,0.521,4.793
H16,-2.341,-0.663,-1.074
C17,1.231,0.815,0.208
H18,-0.736,-0.065,0.576
C19,-0.419,0.144,-1.478
H20,1.881,1.133,-0.600

SMILES: C=C/C=C\C=C\CC

atom,x (Å),y (Å),z (Å)
C1,2.429,-2.788,-0.886
C2,1.858,-2.140,1.375
H3,3.180,-3.748,0.879
H4,0.288,-0.146,-0.857
O5,-0.856,1.217,0.504
H6,-0.970,1.231,2.570
H7,-4.430,-0.272,0.641
H8,-2.672,3.639,-0.822
H9,3.947,-4.236,-1.349
C10,-3.260,1.472,0.607
H11,-2.601,-0.525,0.500
C12,1.028,-1.109,0.917
H13,0.525,-0.536,2.946
H14,0.349,3.118,-0.787
C15,0.335,-0.290,1.909
C16,0.915,-0.933,-0.469
C17,2.543,-2.962,0.491
H18,2.471,-4.412,-2.293
H19,3.596,-3.112,-2.662
C20,1.605,-1.760,-1.345
H21,-4.113,2.137,0.692
C22,-3.438,0.153,0.580
H23,1.967,-2.293,2.441
H24,-0.460,4.363,-1.741
C25,-0.515,3.778,-0.824
H26,1.503,-1.601,-2.411
C27,-1.928,2.155,0.508
C28,-1.806,2.977,-0.766
C29,3.152,-3.685,-1.849
H30,-1.801,2.822,1.370
C31,-0.515,0.729,1.724
H32,-0.449,4.468,0.018
H33,-1.875,2.291,-1.612

SMILES: C=C[C@H](CC)O/C=C\c1ccc(C)cc1

atom,x (Å),y (Å),z (Å)
H1,-1.741,-0.236,0.641
C2,1.433,0.172,-0.513
H3,-0.903,-1.201,-0.598
N4,2.283,0.142,-1.297
Br5,0.773,-1.000,1.928
C6,0.347,0.205,0.458
H7,0.276,1.198,0.892
C8,-0.983,-0.223,-0.134
Cl9,-1.485,0.944,-1.376

SMILES: N#C[C@H](Br)CCl

atom,x (Å),y (Å),z (Å)
H1,0.724,1.517,2.096
H2,-1.355,1.447,-1.418
H3,1.778,0.533,0.157
C4,-0.078,-0.013,-0.754
H5,0.452,-0.100,-1.710
N6,-1.412,0.583,-0.894
N7,0.227,0.861,1.510
C8,-0.264,-1.413,-0.183
H9,-0.795,-2.034,-0.905
H10,1.558,-1.620,1.286
H11,-2.023,-0.033,-1.414
H12,-0.744,1.146,1.494
S13,1.280,-2.290,0.162
H14,-0.855,-1.368,0.727
C15,0.749,0.891,0.148
H16,0.757,1.893,-0.300

SMILES: NC[C@H](N)CS

atom,x (Å),y (Å),z (Å)
H1,1.549,-0.221,-1.643
C2,-0.933,-0.593,-2.151
C3,-0.326,0.250,0.244
C4,1.935,-0.503,-0.669
H5,3.045,1.191,-0.406
C6,0.925,-0.215,0.404
H7,-3.035,0.102,-1.879
H8,-0.438,-0.711,2.950
H9,0.313,0.879,3.028
C10,-0.622,0.357,2.828
H11,-0.885,-0.253,-3.174
C12,-0.998,0.450,-1.067
H13,-2.484,-1.140,-0.668
C14,-1.126,0.666,1.438
H15,-1.065,1.479,-1.393
H16,3.625,-0.082,0.417
O17,-2.174,1.264,1.285
N18,3.206,0.193,-0.463
C19,-2.208,-0.384,-1.387
H20,1.299,-0.347,1.414
H21,-1.373,0.684,3.540
H22,2.147,-1.573,-0.702
H23,-0.377,-1.495,-1.947

SMILES: CC(=O)/C(=C/CN)C1CC1

atom,x (Å),y (Å),z (Å)
H1,0.809,0.773,-0.106
H2,0.827,2.074,-2.106
H3,-2.528,-1.008,-1.524
H4,-3.416,-3.192,-2.014
H5,3.185,4.711,0.017
C6,1.781,2.529,0.524
C7,1.906,2.181,-1.992
H8,-2.000,-4.235,-1.936
H9,-1.534,-4.284,1.034
C10,-1.499,-3.227,0.800
H11,-0.242,-0.342,3.396
H12,1.066,1.540,2.885
H13,-3.324,-4.474,-0.805
C14,-1.413,-0.518,0.237
C15,2.241,2.994,-0.776
H16,-0.419,-2.735,2.582
C17,0.664,0.969,2.054
H18,2.039,3.149,1.376
C19,-0.869,-2.354,1.674
C20,-2.748,-3.716,-1.335
C21,-2.091,-2.764,-0.376
C22,-0.793,-0.984,1.399
C23,-2.048,-1.396,-0.634
C24,-0.113,-0.093,2.348
H25,3.304,4.500,-1.818
H26,-1.428,0.544,0.030
C27,1.069,1.402,0.735
H28,2.323,1.176,-1.916
H29,2.302,2.651,-2.889
C30,2.949,4.131,-0.865

SMILES: C=C(C)/C=C/C=C\c1ccc(C)cc1

atom,x (Å),y (Å),z (Å)
C1,0.027,-2.291,-1.633
C2,-0.210,-0.315,-0.261
H3,-2.813,2.644,-0.400
C4,-0.911,-2.470,0.575
H5,3.209,1.330,1.350
C6,-0.760,-1.100,0.754
C7,-0.002,1.172,-0.058
H8,-1.337,-3.069,1.367
C9,1.036,1.430,1.003
C10,-1.312,1.818,0.336
C11,0.179,-0.920,-1.453
C12,-0.518,-3.068,-0.618
H13,-1.079,-0.635,1.677
H14,0.786,1.079,1.997
O15,-1.978,2.288,-0.733
O16,1.643,2.719,0.969
O17,-1.739,1.881,1.459
H18,0.328,-2.747,-2.564
C19,2.438,1.575,0.633
H20,-0.638,-4.133,-0.755
H21,0.332,1.620,-0.992
H22,2.718,1.505,-0.412
H23,0.599,-0.314,-2.245

SMILES: O=C(O)[C@H](c1ccccc1)[C@H]1CO1

atom,x (Å),y (Å),z (Å)
O1,1.137,-0.166,1.751
C2,1.541,-0.690,-0.481
C3,-1.841,0.302,1.022
H4,0.548,1.063,0.185
H5,-2.064,1.072,2.814
H6,2.430,-1.021,-2.353
H7,2.163,-1.440,-0.007
C8,1.690,-0.461,-1.796
O9,-0.020,1.166,-2.138
H10,-2.838,-0.133,0.922
H11,-0.818,-1.574,0.791
H12,-1.840,1.287,0.548
C13,-0.815,-0.578,0.344
H14,-1.094,-0.667,-0.705
H15,0.449,0.109,2.366
C16,0.946,0.555,-2.552
O17,-1.496,0.419,2.406
C18,0.598,0.002,0.449
H19,1.325,0.754,-3.568

SMILES: O=C/C=C\[C@H](O)CCO